Computed tautomeric equilibria (gas phase, 298.15 K, from a machine-learned potential, ±3 kJ/mol)

| tautomer A | tautomer B | ΔH (A to B) (kJ/mol) | ΔG (A to B) (kJ/mol) | B at equilibrium (%) |
| --- | --- | --- | --- | --- |
| COC1=NC(CO)=CC(=Cc2ccccc2)N1 | COc1nc(CO)cc(Cc2ccccc2)n1 | -54 | -53 | >99 |
| COC1=NC(=Cc2ccccc2)C=C(CO)N1 | COc1nc(CO)cc(Cc2ccccc2)n1 | -59 | -58 | >99 |
| C=C(O)c1cc(Cl)nc(OC)n1 | COc1nc(Cl)cc(C(C)=O)n1 | -29 | -32 | >99 |
| C=C(O)c1cc(F)nc(OC)n1 | COc1nc(F)cc(C(C)=O)n1 | -29 | -32 | >99 |
| CS(=O)(=O)C1=NC(=Cc2ccccc2)NC(Br)=C1 | CS(=O)(=O)c1cc(Br)nc(Cc2ccccc2)n1 | -80 | -78 | >99 |
| CS(=O)(=O)C1=CC(Br)=NC(=Cc2ccccc2)N1 | CS(=O)(=O)c1cc(Br)nc(Cc2ccccc2)n1 | -76 | -74 | >99 |
| CS(=O)(=O)c1cc(Cl)[nH]c(=S)n1 | CS(=O)(=O)c1cc(Cl)nc(S)n1 | -37 | -37 | >99 |
| CS(=O)(=O)c1cc(Cl)nc(=S)[nH]1 | CS(=O)(=O)c1cc(Cl)nc(S)n1 | -36 | -36 | >99 |
| C=C(O)c1cc(SC)nc(C2CC2)n1 | CSc1cc(C(C)=O)nc(C2CC2)n1 | -44 | -46 | >99 |
| CSC1=CC(=Cc2ccccc2)N=C(C=O)N1 | CSc1cc(Cc2ccccc2)nc(C=O)n1 | -60 | -58 | >99 |
| CSC1=CC(=Cc2ccccc2)NC(C=O)=N1 | CSc1cc(Cc2ccccc2)nc(C=O)n1 | -52 | -51 | >99 |
| CSc1nc(C#N)cc(C(=N)O)n1 | CSc1nc(C#N)cc(C(N)=O)n1 | -50 | -51 | >99 |